# Bonds broken and formed (calculated, isolated molecules, 298.15 K, bond dissociation enthalpies in kJ/mol, machine-learned potential, ±2 kJ/mol)

N#CCNCc1ccccc1 + chlorine (ClCl) -> N#CCNC(Cl)c1ccccc1 + hydrogen chloride (Cl)
Broken: C-H in N#CCNCc1ccccc1 350.6, Cl-Cl in chlorine (ClCl) 242.0
Formed: C-Cl in N#CCNC(Cl)c1ccccc1 293.8, H-Cl in hydrogen chloride (Cl) 431.1
ΔH = 592.6 - 724.9 = -132.3 kJ/mol

NC(=O)CNCC=O + ammonia (N) -> urea (NC(N)=O) + CNCC=O
Broken: C-C in NC(=O)CNCC=O 339.1, N-H in ammonia (N) 448.6
Formed: C-N in urea (NC(N)=O) 405.5, C-H in CNCC=O 385.9
ΔH = 787.7 - 791.4 = -3.7 kJ/mol

NC(=O)CNCO + chloromethane (CCl) -> CNC(=O)CNCO + hydrogen chloride (Cl)
Broken: N-H in NC(=O)CNCO 470.8, C-Cl in chloromethane (CCl) 349.7
Formed: N-C in CNC(=O)CNCO 394.3, H-Cl in hydrogen chloride (Cl) 431.1
ΔH = 820.5 - 825.4 = -4.9 kJ/mol

NCCNCBr + chloromethane (CCl) -> ethylamine (CCN) + ClCNCBr
Broken: C-C in NCCNCBr 329.0, C-Cl in chloromethane (CCl) 349.7
Formed: C-C in ethylamine (CCN) 345.1, C-Cl in ClCNCBr 326.1
ΔH = 678.7 - 671.2 = 7.5 kJ/mol

NCCNCC(F)(F)F + chlorine (ClCl) -> FC(F)(F)CNCCl + NCCl
Broken: C-C in NCCNCC(F)(F)F 322.1, Cl-Cl in chlorine (ClCl) 242.0
Formed: C-Cl in FC(F)(F)CNCCl 341.0, C-Cl in NCCl 342.8
ΔH = 564.1 - 683.8 = -119.7 kJ/mol